**Conformers (calculated, gas phase, atoms numbered as in the SMILES, hydrogens last, ±0.1 kcal/mol)**

**CCO[C@]1(NC(=O)c2ccccc2)C[C@H](/C=N\[C@@H]2CCCSC2)C1**

conformer: shape | relative energy (kcal/mol)
- 1: C1-C2-O3-C4 74°; C2-O3-C4-N5 59°; O3-C4-N5-C6 -92°; C4-N5-C6-O7 2°; N5-C6-C8-C9 -157°; N17 on C18 equatorial | 0.00
- 2: C1-C2-O3-C4 109°; C2-O3-C4-N5 -59°; O3-C4-N5-C6 -71°; C4-N5-C6-O7 -6°; N5-C6-C8-C9 -159°; N17 on C18 equatorial | 2.32
- 3: C1-C2-O3-C4 171°; C2-O3-C4-N5 68°; O3-C4-N5-C6 -179°; C4-N5-C6-O7 7°; N5-C6-C8-C9 159° | 4.78
- 4: C1-C2-O3-C4 170°; C2-O3-C4-N5 56°; O3-C4-N5-C6 73°; C4-N5-C6-O7 5°; N5-C6-C8-C9 -20° | 6.90
- 5: C1-C2-O3-C4 106°; C2-O3-C4-N5 -66°; O3-C4-N5-C6 93°; C4-N5-C6-O7 3°; N5-C6-C8-C9 -24° | 7.29

**CCO[C@@]1(NC(=O)c2ccccc2)CCCC[C@@H]1O**

- 1: C1-C2-O3-C4 168°; C2-O3-C4-N5 -73°; O3-C4-N5-C6 173°; C4-N5-C6-O7 5°; N5-C6-C8-C9 -156°; O3 on C4 axial; N5 on C4 equatorial; O19 on C18 axial; hydrogen bond O19-H···O7 1.82 Å | 0.00
- 2: C1-C2-O3-C4 -164°; C2-O3-C4-N5 47°; O3-C4-N5-C6 61°; C4-N5-C6-O7 8°; N5-C6-C8-C9 -23°; O3 on C4 equatorial; N5 on C4 axial; O19 on C18 equatorial | 1.67
- 3: C1-C2-O3-C4 -159°; C2-O3-C4-N5 49°; O3-C4-N5-C6 56°; C4-N5-C6-O7 -12°; N5-C6-C8-C9 157°; O3 on C4 axial; N5 on C4 equatorial; O19 on C18 axial | 2.31
- 4: C1-C2-O3-C4 178°; C2-O3-C4-N5 -61°; O3-C4-N5-C6 -68°; C4-N5-C6-O7 -10°; N5-C6-C8-C9 -155°; hydrogen bond O19-H···O7 2.01 Å | 4.68